Reaction enthalpies from bond strengths (calculated, isolated molecules, 298.15 K, bond dissociation enthalpies in kJ/mol, ±2 kJ/mol)

CCN1CCC(S)CC1 + CCl -> CCCN1CCC(S)CC1 + Cl; broken C-H in CCN1CCC(S)CC1 422.6, C-Cl in CCl 349.7; formed C-C in CCCN1CCC(S)CC1 370.8, H-Cl in Cl 431.1; ΔH 772.3 - 801.9 = -29.6 kJ/mol

CCN1CCC([N+](=O)[O-])CC1 + ClCl -> CCN1CCC([N+](=O)[O-])CC1Cl + Cl; broken C-H in CCN1CCC([N+](=O)[O-])CC1 384.7, Cl-Cl in ClCl 242.0; formed C-Cl in CCN1CCC([N+](=O)[O-])CC1Cl 346.0, H-Cl in Cl 431.1; ΔH 626.7 - 777.1 = -150.4 kJ/mol